Conformers (calculated, isolated molecules, atoms numbered as in the SMILES, hydrogens last, ±0.004 eV)

**C#CCCC=C=CO**

| conformer | shape | relative energy (eV) |
| --- | --- | --- |
| 1 | C2-C3-C4-C5 -63°; C3-C4-C5-C6 -11°; C6-C7-O8-H16 -17° | 0.000 |
| 2 | C2-C3-C4-C5 -64°; C3-C4-C5-C6 94°; C6-C7-O8-H16 10° | 0.027 |
| 3 | C2-C3-C4-C5 -179°; C3-C4-C5-C6 1°; C6-C7-O8-H16 1° | 0.031 |
| 4 | C2-C3-C4-C5 61°; C3-C4-C5-C6 117°; C6-C7-O8-H16 1° | 0.051 |
| 5 | C2-C3-C4-C5 -65°; C3-C4-C5-C6 119°; C6-C7-O8-H16 0° | 0.074 |

**C(=CCC1CCC1)=CC1CCC1**

| conformer | shape | relative energy (eV) |
| --- | --- | --- |
| 1 | C1-C2-C3-C4 -110°; C2-C3-C4-C5 174°; C1-C8-C9-C10 12° | 0.000 |
| 2 | C1-C2-C3-C4 112°; C2-C3-C4-C5 -173°; C1-C8-C9-C10 129° | 0.008 |
| 3 | C1-C2-C3-C4 -113°; C2-C3-C4-C5 69°; C1-C8-C9-C10 4° | 0.016 |
| 4 | C1-C2-C3-C4 -111°; C2-C3-C4-C5 69°; C1-C8-C9-C10 1° | 0.016 |
| 5 | C1-C2-C3-C4 108°; C2-C3-C4-C5 -68°; C1-C8-C9-C10 168° | 0.082 |

**C(=CCC1CCC1)=Cc1ccccc1**

| conformer | shape | relative energy (eV) |
| --- | --- | --- |
| 1 | C1-C2-C3-C4 113°; C2-C3-C4-C5 -67°; C1-C8-C9-C10 -2° | 0.000 |
| 2 | C1-C2-C3-C4 -115°; C2-C3-C4-C5 172°; C1-C8-C9-C10 178° | 0.000 |
| 3 | C1-C2-C3-C4 107°; C2-C3-C4-C5 -173°; C1-C8-C9-C10 -3° | 0.025 |
| 4 | C1-C2-C3-C4 117°; C2-C3-C4-C5 170°; C1-C8-C9-C10 -1° | 0.026 |
| 5 | C1-C2-C3-C4 106°; C2-C3-C4-C5 -175°; C1-C8-C9-C10 175° | 0.031 |

**C(=CCOc1ccccc1)=CCc1ccccc1**

| conformer | shape | relative energy (eV) |
| --- | --- | --- |
| 1 | C1-C2-C3-O4 112°; C2-C3-O4-C5 -75°; C3-O4-C5-C6 173°; C1-C11-C12-C13 113°; C11-C12-C13-C14 -10° | 0.000 |
| 2 | C1-C2-C3-O4 -119°; C2-C3-O4-C5 75°; C3-O4-C5-C6 6°; C1-C11-C12-C13 119°; C11-C12-C13-C14 -65° | 0.049 |
| 3 | C1-C2-C3-O4 -119°; C2-C3-O4-C5 76°; C3-O4-C5-C6 4°; C1-C11-C12-C13 116°; C11-C12-C13-C14 108° | 0.064 |
| 4 | C1-C2-C3-O4 -119°; C2-C3-O4-C5 76°; C3-O4-C5-C6 5°; C1-C11-C12-C13 116°; C11-C12-C13-C14 114° | 0.064 |
| 5 | C1-C2-C3-O4 125°; C2-C3-O4-C5 177°; C3-O4-C5-C6 3°; C1-C11-C12-C13 -117°; C11-C12-C13-C14 -98° | 0.087 |

**C(=CCc1ccccc1)=CCC1CC1**

| conformer | shape | relative energy (eV) |
| --- | --- | --- |
| 1 | C1-C2-C3-C4 9°; C2-C3-C4-C5 94°; C1-C10-C11-C12 107°; C10-C11-C12-C13 153° | 0.000 |
| 2 | C1-C2-C3-C4 103°; C2-C3-C4-C5 79°; C1-C10-C11-C12 13°; C10-C11-C12-C13 -81° | 0.035 |
| 3 | C1-C2-C3-C4 -118°; C2-C3-C4-C5 -106°; C1-C10-C11-C12 120°; C10-C11-C12-C13 82° | 0.051 |
| 4 | C1-C2-C3-C4 119°; C2-C3-C4-C5 107°; C1-C10-C11-C12 -121°; C10-C11-C12-C13 -82° | 0.054 |
| 5 | C1-C2-C3-C4 -117°; C2-C3-C4-C5 -94°; C1-C10-C11-C12 119°; C10-C11-C12-C13 82° | 0.055 |

**C(=CCc1ccccc1)=CCc1cccs1**

| conformer | shape | relative energy (eV) |
| --- | --- | --- |
| 1 | C1-C2-C3-C4 1°; C2-C3-C4-C5 79°; C1-C10-C11-C12 -115°; C10-C11-C12-C13 29° | 0.000 |
| 2 | C1-C2-C3-C4 116°; C2-C3-C4-C5 118°; C1-C10-C11-C12 -115°; C10-C11-C12-C13 -129° | 0.072 |
| 3 | C1-C2-C3-C4 117°; C2-C3-C4-C5 112°; C1-C10-C11-C12 118°; C10-C11-C12-C13 132° | 0.084 |
| 4 | C1-C2-C3-C4 121°; C2-C3-C4-C5 112°; C1-C10-C11-C12 120°; C10-C11-C12-C13 -70° | 0.111 |
| 5 | C1-C2-C3-C4 118°; C2-C3-C4-C5 95°; C1-C10-C11-C12 -119°; C10-C11-C12-C13 69° | 0.111 |